## Isomers (calculated, gas phase, 298.15 K, ±1.1 kJ/mol)

### C5H8O2S

isomer: ΔH relative to the lowest isomer listed (kJ/mol)
CSCO/C=C\C=O: 8
CSCO/C=C/C=O: 0

### C15H24ClN5OS2

CS[C@@H]1CC[C@H](SCc2nnncc2NO)[C@@H]2[C@@H](CNC[C@@H]2Cl)C1: 25
CS[C@@H]1CC[C@@H](SCc2nnncc2NO)[C@H]2[C@@H](CNC[C@H]2Cl)C1: 17
CS[C@@H]1CC[C@H](SCc2nnncc2NO)[C@@H]2[C@H](CNC[C@H]2Cl)C1: 11
CS[C@@H]1CC[C@@H](SCc2nnncc2NO)[C@@H]2[C@H](CNC[C@H]2Cl)C1: 0

### C16H25NO2S2

O=C(N[C@@]12CCC[C@@H]1S[C@@H]1COCC[C@@H]1C2)[C@@H]1CCCS1: 30
O=C(N[C@@]12CCC[C@@H]1S[C@H]1COCC[C@@H]1C2)[C@H]1CCCS1: 18
O=C(N[C@@]12CCC[C@@H]1S[C@@H]1COCC[C@@H]1C2)[C@H]1CCCS1: 15
O=C(N[C@@]12CCC[C@@H]1S[C@H]1COCC[C@@H]1C2)[C@@H]1CCCS1: 0

### C14H16O

OC/C=C/C=C\C=C/Cc1ccccc1: 11
OC/C=C/C=C/C=C\Cc1ccccc1: 5
OC/C=C/C=C\C=C\Cc1ccccc1: 5
OC/C=C/C=C/C=C/Cc1ccccc1: 0

### C12H21N5O2

C[C@@H](NO)[C@@]1(C)NCC[C@H](/N=N\c2ccoc2)[C@H]1N: 43
C[C@@H](NO)[C@@]1(C)NCC[C@@H](/N=N/c2ccoc2)[C@H]1N: 3
C[C@@H](NO)[C@@]1(C)NCC[C@@H](/N=N/c2ccoc2)[C@@H]1N: 0

### C14H28BN3O2S

CC(C)(C)[C@@H]1SC[C@@H]2CCCN[C@@]23CN[C@@H](B(O)O)N[C@H]13: 44
CC(C)(C)[C@@H]1SC[C@@H]2CCCN[C@]23CN[C@H](B(O)O)N[C@@H]13: 37
CC(C)(C)[C@@H]1SC[C@@H]2CCCN[C@@]23CN[C@H](B(O)O)N[C@@H]13: 10
CC(C)(C)[C@@H]1SC[C@@H]2CCCN[C@]23CN[C@@H](B(O)O)N[C@H]13: 0

### C8H15NO

COC/C=N\CC1CCC1: 16
COC/C=N/CC1CCC1: 0

### C11H11Cl

C=C(Cl)/C=C\c1ccc(C)cc1: 23
C=C(Cl)/C=C/c1ccc(C)cc1: 0